**Calculated conformers of CO[C@@](C)(O)Cc1ccc([N+](=O)[O-])cc1 (gas phase, atoms numbered as in the SMILES, hydrogens last, from a machine-learned potential, ±0.1 kcal/mol)**

{"conformer": "1", "shape": "C1-O2-C3-C4 -57°; O2-C3-O5-H22 61°; O2-C3-C6-C7 -64°; C3-C6-C7-C8 84°; C9-C10-N11-O12 0°", "delta_e_kcal_per_mol": 0.00}
{"conformer": "2", "shape": "C1-O2-C3-C4 -51°; O2-C3-O5-H22 57°; O2-C3-C6-C7 68°; C3-C6-C7-C8 105°; C9-C10-N11-O12 0°", "delta_e_kcal_per_mol": 0.67}
{"conformer": "3", "shape": "C1-O2-C3-C4 -174°; O2-C3-O5-H22 -65°; O2-C3-C6-C7 66°; C3-C6-C7-C8 110°; C9-C10-N11-O12 -180°", "delta_e_kcal_per_mol": 1.59}
{"conformer": "4", "shape": "C1-O2-C3-C4 -53°; O2-C3-O5-H22 51°; O2-C3-C6-C7 174°; C3-C6-C7-C8 -108°; C9-C10-N11-O12 -1°", "delta_e_kcal_per_mol": 1.65}